## Computed deprotonation enthalpies (isolated molecules, 298.15 K, from a machine-learned potential, ±0.5 kcal/mol)

### N#Cc1cnccc1N

| ion formed | atom | deprotonation enthalpy (kcal/mol) |
| --- | --- | --- |
| N#Cc1cnccc1[NH-] | N | 342.1 |

### N#Cc1cnccc1O

| ion formed | atom | deprotonation enthalpy (kcal/mol) |
| --- | --- | --- |
| N#Cc1cnccc1[O-] | O | 325.0 |

### NC(=O)c1ccncc1Br

| ion formed | atom | deprotonation enthalpy (kcal/mol) |
| --- | --- | --- |
| [NH-]C(=O)c1ccncc1Br | N | 346.9 |

### NC(=O)c1ccncc1C1CC1

| ion formed | atom | deprotonation enthalpy (kcal/mol) |
| --- | --- | --- |
| [NH-]C(=O)c1ccncc1C1CC1 | N | 348.8 |